# Calculated heats of reaction (gas phase, 298.15 K, ±0.6 kcal/mol)

reaction: type | heat of reaction (kcal/mol) | ΔG (kcal/mol)
CN(CC=O)C(=O)CC=O + [H][H] → CN(CC=O)C(=O)CCO: reverse of the loss of hydrogen from the alcohol | -21.4 | -12.0
CN(CCO)C(=O)CCO → CN(CC=O)C(=O)CCO + [H][H]: reverse of the hydrogenation of the C=O bond | 18.9 | 10.0
O=CCN(CCl)C(=O)CCO + Cl → CN(CC=O)C(=O)CCO + ClCl: reverse of the chlorination of a saturated carbon | 29.8 | 29.0
CC=O + CN(C)C(=O)CCO → CN(CC=O)C(=O)CCO + C: reverse of the exchange of groups with methane | -3.3 | -0.3